Deprotonation enthalpies (calculated, gas phase, 298.15 K, from a machine-learned potential, ±0.5 kcal/mol):

COC(=O)c1nnsc1NO

ion formed: atom; deprotonation enthalpy (kcal/mol)
COC(=O)c1nnsc1[N-]O: N; 330.2
COC(=O)c1nnsc1N[O-]: O; 332.6

CC(=O)Oc1ccc(C(=O)O)o1

CC(=O)Oc1ccc(C(=O)[O-])o1: O; 335.7
[CH2-]C(=O)Oc1ccc(C(=O)O)o1: C; 348.5